**Calculated enthalpies of isomers (isolated molecules, 298.15 K, machine-learned potential, ±0.2 kcal/mol)**

**C10H13NO2**

isomer	ΔH relative to the lowest isomer listed (kcal/mol)
C/N=C(\COc1ccccc1)OC	0.0
C/N=C(/COc1ccccc1)OC	3.2

**C9H19BrNOP**

isomer	ΔH relative to the lowest isomer listed (kcal/mol)
CN(C)[C@H]1O[C@H](Br)CC[C@@H]1P(C)C	0.0
CN(C)[C@H]1O[C@@H](Br)CC[C@@H]1P(C)C	3.1
CN(C)[C@H]1O[C@H](Br)CC[C@H]1P(C)C	5.3
CN(C)[C@H]1O[C@@H](Br)CC[C@H]1P(C)C	9.1

**C19H26N2**

isomer	ΔH relative to the lowest isomer listed (kcal/mol)
CC(C)(C)[C@H]1CCC[C@H](Nc2cccc3ccccc23)N1	0.0
CC(C)(C)[C@H]1CCC[C@@H](Nc2cccc3ccccc23)N1	2.0

**C9H10OS**

isomer	ΔH relative to the lowest isomer listed (kcal/mol)
C=CCO/C=C/c1cccs1	0.0
C=CCO/C=C\c1cccs1	0.1

**C13H18O**

isomer	ΔH relative to the lowest isomer listed (kcal/mol)
CC(C)C/C=C/c1cccc(CO)c1	0.0
CC(C)C/C=C\c1cccc(CO)c1	1.8

**C13H16N2**

isomer	ΔH relative to the lowest isomer listed (kcal/mol)
Cc1ccc(CN(C)/C=C/CC#N)cc1	0.0
Cc1ccc(CN(C)/C=C\CC#N)cc1	4.2